# Computed bonds broken and formed (isolated molecules, 298.15 K, bond dissociation enthalpies in kcal/mol, machine-learned potential, ±0.5 kcal/mol)

CCc1cncnc1C + ClCl → Cc1ncncc1CCCl + Cl: ΔH -28.2 kcal/mol
  broken: C-H in CCc1cncnc1C 101.4, Cl-Cl in ClCl 57.8
  formed: C-Cl in Cc1ncncc1CCCl 84.4, H-Cl in Cl 103.0

Nc1cnc(C(=O)O)nc1 + [H][H] → O=C(O)c1ncccn1 + N: ΔH -10.9 kcal/mol
  broken: C-N in Nc1cnc(C(=O)O)nc1 107.4, H-H in [H][H] 104.1
  formed: C-H in O=C(O)c1ncccn1 115.2, N-H in N 107.2